Deprotonation enthalpies of NCC1CCCCCC1 (calculated, gas phase, 298.15 K, from a machine-learned potential, ±0.5 kcal/mol):

ion formed: atom | deprotonation enthalpy (kcal/mol)
[NH-]CC1CCCCCC1: N | 394.8